Conformers, computed (isolated molecules, atoms numbered as in the SMILES, hydrogens last, ±0.1 kcal/mol)

**CS/N=C\C=C\CN**

conformer: shape | ΔE (kcal/mol)
1: C1-S2-N3-C4 180°; N3-C4-C5-C6 180°; C5-C6-C7-N8 0°; C6-C7-N8-H17 59° | 0.00
2: C1-S2-N3-C4 -180°; N3-C4-C5-C6 -180°; C5-C6-C7-N8 -126°; C6-C7-N8-H17 -173° | 0.34
3: C1-S2-N3-C4 -180°; N3-C4-C5-C6 -179°; C5-C6-C7-N8 -4°; C6-C7-N8-H17 -69° | 0.35
4: C1-S2-N3-C4 180°; N3-C4-C5-C6 180°; C5-C6-C7-N8 117°; C6-C7-N8-H17 64° | 0.48
5: C1-S2-N3-C4 179°; N3-C4-C5-C6 -180°; C5-C6-C7-N8 -126°; C6-C7-N8-H17 -63° | 2.01

18
CS/N=C\C=C\CN conformer 1, 0.00 kcal/mol
C 1.2828 3.8634 0.4312
S 0.3923 2.3653 0.0209
N 1.4511 1.2791 0.7678
C 1.1922 0.0211 0.7245
C 0.0590 -0.6349 0.0924
C -0.0909 -1.9653 0.1215
C -1.2238 -2.7314 -0.4980
N -2.2499 -1.9748 -1.1908
H 2.2765 3.8416 -0.0064
H 1.3458 3.9798 1.5090
H 0.7129 4.6877 0.0061
H 1.9155 -0.6180 1.2254
H -0.6730 -0.0134 -0.4096
H 0.6604 -2.5612 0.6332
H -1.7052 -3.3248 0.2831
H -0.8055 -3.4599 -1.1966
H -1.8489 -1.4395 -1.9491
H -2.6914 -1.3147 -0.5645

18
CS/N=C\C=C\CN conformer 2, 0.34 kcal/mol
C 1.8638 1.9579 3.3679
S 1.3292 1.5372 1.7119
N 0.6360 0.0429 2.0895
C 0.0988 -0.6568 1.1542
C -0.0063 -0.3296 -0.2584
C -0.6022 -1.1526 -1.1315
C -0.7428 -0.8696 -2.5906
N -2.1497 -0.9750 -2.9760
H 2.5717 1.2200 3.7332
H 1.0079 2.0224 4.0332
H 2.3490 2.9298 3.2996
H -0.3276 -1.6054 1.4713
H 0.4140 0.6096 -0.6004
H -1.0371 -2.0838 -0.7828
H -0.1943 -1.6281 -3.1529
H -0.2847 0.0991 -2.8171
H -2.2479 -0.9049 -3.9793
H -2.6778 -0.2131 -2.5720

18
CS/N=C\C=C\CN conformer 3, 0.35 kcal/mol
C -3.2902 -1.5674 1.9914
S -2.1700 -0.8024 0.8227
N -0.7739 -0.9087 1.7699
C 0.3332 -0.4472 1.3073
C 0.5677 0.1914 0.0228
C 1.7913 0.6001 -0.3363
C 2.1342 1.2548 -1.6354
N 0.9954 1.3206 -2.5393
H -2.9677 -2.5801 2.2145
H -4.2676 -1.5905 1.5130
H -3.3434 -0.9788 2.9025
H 1.1904 -0.5548 1.9682
H -0.2695 0.3485 -0.6450
H 2.6193 0.4485 0.3494
H 3.0047 0.7347 -2.0563
H 2.4646 2.2760 -1.4302
H 0.7497 0.3932 -2.8608
H 1.2318 1.8622 -3.3584

18
CS/N=C\C=C\CN conformer 4, 0.48 kcal/mol
C -0.1221 -1.6872 3.9466
S -0.3253 -1.4567 2.1826
N 0.6321 -0.0719 2.0387
C 0.7813 0.4739 0.8842
C 0.2152 0.0497 -0.3859
C 0.4487 0.7163 -1.5253
C -0.1325 0.3456 -2.8546
N -1.0191 1.3580 -3.4289
H 0.9240 -1.8533 4.1859
H -0.5016 -0.8236 4.4846
H -0.7029 -2.5687 4.2117
H 1.4095 1.3613 0.8691
H -0.4119 -0.8353 -0.3984
H 1.0747 1.6048 -1.4948
H -0.6906 -0.5856 -2.7590
H 0.6686 0.1649 -3.5727
H -0.5065 2.2087 -3.6207
H -1.7417 1.5990 -2.7629

**CS/N=C/C=C/Cc1ccccc1**

1: C1-S2-N3-C4 -180°; N3-C4-C5-C6 -180°; C5-C6-C7-C8 0°; C6-C7-C8-C9 89° | 0.00
2: C1-S2-N3-C4 -179°; N3-C4-C5-C6 -179°; C5-C6-C7-C8 119°; C6-C7-C8-C9 -59° | 0.04
3: C1-S2-N3-C4 180°; N3-C4-C5-C6 -180°; C5-C6-C7-C8 121°; C6-C7-C8-C9 101° | 0.14

**CS/N=C/C=C\Cc1ccccc1**

1: C1-S2-N3-C4 179°; N3-C4-C5-C6 -179°; C5-C6-C7-C8 113°; C6-C7-C8-C9 118° | 0.00
2: C1-S2-N3-C4 -180°; N3-C4-C5-C6 179°; C5-C6-C7-C8 117°; C6-C7-C8-C9 -59° | 0.00
3: C1-S2-N3-C4 179°; N3-C4-C5-C6 179°; C5-C6-C7-C8 120°; C6-C7-C8-C9 -66° | 0.05
4: C1-S2-N3-C4 -178°; N3-C4-C5-C6 -179°; C5-C6-C7-C8 -117°; C6-C7-C8-C9 -96° | 0.19

**CS/N=C\C=C\Cl**

1: C1-S2-N3-C4 179°; N3-C4-C5-C6 -180° | 0.00
2: C1-S2-N3-C4 180°; N3-C4-C5-C6 2° | 1.67

13
CS/N=C\C=C\Cl conformer 1, 0.00 kcal/mol
C -0.8932 -0.3546 -2.8894
S -0.1959 0.4806 -1.4680
N -0.4180 -0.7671 -0.3546
C -0.0332 -0.6081 0.8616
C 0.6048 0.5625 1.4409
C 0.9480 0.5724 2.7321
Cl 1.7055 1.9136 3.4865
H -0.8333 0.3482 -3.7182
H -1.9314 -0.6115 -2.7015
H -0.3177 -1.2452 -3.1231
H -0.2102 -1.4536 1.5209
H 0.8011 1.4256 0.8186
H 0.7734 -0.2630 3.3941

13
CS/N=C\C=C\Cl conformer 2, 1.67 kcal/mol
C -0.3627 2.5534 -1.0146
S 0.1807 1.1735 -0.0110
N -0.6333 -0.0294 -0.8347
C -0.5622 -1.2701 -0.4931
C 0.1536 -1.9421 0.5806
C 0.9130 -1.3781 1.5308
Cl 1.6846 -2.3367 2.7345
H -1.4434 2.6454 -0.9642
H 0.1043 3.4434 -0.5974
H -0.0406 2.4147 -2.0422
H -1.1439 -1.9299 -1.1295
H 0.0440 -3.0190 0.6013
H 1.1056 -0.3251 1.6397

**CS/N=C/C=C/P(C)C**

1: C1-S2-N3-C4 179°; N3-C4-C5-C6 -179°; C5-C6-P7-C8 -21° | 0.00
2: C1-S2-N3-C4 -180°; N3-C4-C5-C6 180°; C5-C6-P7-C8 51° | 2.95
3: C1-S2-N3-C4 178°; N3-C4-C5-C6 -4°; C5-C6-P7-C8 -129° | 3.01
4: C1-S2-N3-C4 -174°; N3-C4-C5-C6 11°; C5-C6-P7-C8 132° | 3.08
5: C1-S2-N3-C4 -180°; N3-C4-C5-C6 1°; C5-C6-P7-C8 48° | 6.09

**CS/N=C/C=C\P(C)C**

1: C1-S2-N3-C4 180°; N3-C4-C5-C6 -180°; C5-C6-P7-C8 -131° | 0.00
2: C1-S2-N3-C4 178°; N3-C4-C5-C6 -15°; C5-C6-P7-C8 -176° | 1.69